# Calculated conformers (isolated molecules, atoms numbered as in the SMILES, hydrogens last, ±0.1 kcal/mol)

## COc1ccc(CCO)c(CCC[C@]23CCSC[C@H]2OCN3)n1

conformer: shape, ΔE (kcal/mol)
- 1: C1-O2-C3-C4 177°; C5-C6-C7-C8 -67°; C6-C7-C8-O9 -80°; C7-C8-O9-H33 100°; C6-C10-C11-C12 -80°; hydrogen bond O9-H···O20 1.85 Å, 0.00
- 2: C1-O2-C3-C4 176°; C5-C6-C7-C8 -65°; C6-C7-C8-O9 -75°; C7-C8-O9-H33 87°; C6-C10-C11-C12 -79°; hydrogen bond O9-H···O20 1.86 Å; hydrogen bond N22-H···N23 2.19 Å, 0.24
- 3: C1-O2-C3-C4 179°; C5-C6-C7-C8 93°; C6-C7-C8-O9 179°; C7-C8-O9-H33 178°; C6-C10-C11-C12 -101°, 2.64
- 4: C1-O2-C3-C4 -178°; C5-C6-C7-C8 -90°; C6-C7-C8-O9 -179°; C7-C8-O9-H33 -180°; C6-C10-C11-C12 87°, 2.74
- 5: C1-O2-C3-C4 179°; C5-C6-C7-C8 7°; C6-C7-C8-O9 -179°; C7-C8-O9-H33 -62°; C6-C10-C11-C12 -82°, 4.61

## COc1ccc(CCO)c(CCC[C@]23CCSC[C@@H]2OCN3)n1

- 1: C1-O2-C3-C4 174°; C5-C6-C7-C8 90°; C6-C7-C8-O9 -61°; C7-C8-O9-H33 64°; C6-C10-C11-C12 -84°; C13 on C14 axial; N22 on C14 equatorial; O20 on C19 equatorial, 0.00
- 2: C1-O2-C3-C4 173°; C5-C6-C7-C8 87°; C6-C7-C8-O9 -66°; C7-C8-O9-H33 171°; C6-C10-C11-C12 -86°; C13 on C14 axial; N22 on C14 equatorial; O20 on C19 equatorial, 0.93
- 3: C1-O2-C3-C4 177°; C5-C6-C7-C8 98°; C6-C7-C8-O9 -177°; C7-C8-O9-H33 -64°; C6-C10-C11-C12 -115°; C13 on C14 axial; N22 on C14 equatorial; O20 on C19 equatorial, 1.32
- 4: C1-O2-C3-C4 -176°; C5-C6-C7-C8 90°; C6-C7-C8-O9 177°; C7-C8-O9-H33 65°; C6-C10-C11-C12 168°; C13 on C14 axial; N22 on C14 equatorial; O20 on C19 equatorial, 1.49
- 5: C1-O2-C3-C4 180°; C5-C6-C7-C8 87°; C6-C7-C8-O9 68°; C7-C8-O9-H33 -176°; C6-C10-C11-C12 116°; C13 on C14 axial; N22 on C14 equatorial; O20 on C19 equatorial, 3.56

## O[C@H]1N[C@H]1c1ccc(Cl)cc1

- 1: H12-O1-C2-N3 -42°; N3-C4-C5-C6 -1°, 0.00
- 2: H12-O1-C2-N3 -75°; N3-C4-C5-C6 -34°, 3.57
- 3: H12-O1-C2-N3 88°; N3-C4-C5-C6 134°, 4.10

## COCC(CN(C)C)(OC)OC

- 1: C1-O2-C3-C4 173°; O2-C3-C4-C5 -61°; C3-C4-C5-N6 -50°; C4-C5-N6-C7 -81°; C3-C4-O9-C10 -176°, 0.00
- 2: C1-O2-C3-C4 -177°; O2-C3-C4-C5 50°; C3-C4-C5-N6 51°; C4-C5-N6-C7 -146°; C3-C4-O9-C10 176°, 1.82
- 3: C1-O2-C3-C4 92°; O2-C3-C4-C5 50°; C3-C4-C5-N6 53°; C4-C5-N6-C7 -142°; C3-C4-O9-C10 179°, 2.22
- 4: C1-O2-C3-C4 94°; O2-C3-C4-C5 -167°; C3-C4-C5-N6 -42°; C4-C5-N6-C7 -76°; C3-C4-O9-C10 -56°, 2.85
- 5: C1-O2-C3-C4 -178°; O2-C3-C4-C5 58°; C3-C4-C5-N6 52°; C4-C5-N6-C7 57°; C3-C4-O9-C10 -50°, 3.25

## NC(=O)[C@H]1N[C@H](CC(=O)[C@H]2CCC[C@@H](N)C[C@]2(N)Br)C[C@H]1NO

- 1: H24-N1-C2-O3 -173°; N1-C2-C4-N5 -5°; N5-C6-C7-C8 171°; C6-C7-C8-O9 -8°; C7-C8-C10-C11 108°; hydrogen bond N18-H···O9 2.05 Å; hydrogen bond O23-H···O3 1.89 Å, 0.00
- 2: H24-N1-C2-O3 164°; N1-C2-C4-N5 166°; N5-C6-C7-C8 177°; C6-C7-C8-O9 -5°; C7-C8-C10-C11 107°; hydrogen bond N18-H···O9 2.03 Å, 3.64
- 3: H24-N1-C2-O3 163°; N1-C2-C4-N5 164°; N5-C6-C7-C8 -66°; C6-C7-C8-O9 -96°; C7-C8-C10-C11 90°, 6.01
- 4: H24-N1-C2-O3 -7°; N1-C2-C4-N5 -157°; N5-C6-C7-C8 57°; C6-C7-C8-O9 67°; C7-C8-C10-C11 129°; hydrogen bond N5-H···O3 2.19 Å, 6.35
- 5: H24-N1-C2-O3 -165°; N1-C2-C4-N5 159°; N5-C6-C7-C8 52°; C6-C7-C8-O9 -145°; C7-C8-C10-C11 86°; hydrogen bond N1-H···O23 2.18 Å, 6.90

## NC(=O)[C@H]1N[C@H](CC(=O)[C@H]2CCC[C@@H](N)C[C@@]2(N)Br)C[C@H]1NO

- 1: H24-N1-C2-O3 -6°; N1-C2-C4-N5 170°; N5-C6-C7-C8 62°; C6-C7-C8-O9 12°; C7-C8-C10-C11 98°, 0.00
- 2: H24-N1-C2-O3 -15°; N1-C2-C4-N5 -31°; N5-C6-C7-C8 176°; C6-C7-C8-O9 -12°; C7-C8-C10-C11 112°, 0.95
- 3: H24-N1-C2-O3 -2°; N1-C2-C4-N5 1°; N5-C6-C7-C8 43°; C6-C7-C8-O9 -83°; C7-C8-C10-C11 -15°; hydrogen bond N18-H···O9 2.01 Å; hydrogen bond O23-H···O3 1.81 Å, 1.75
- 4: H24-N1-C2-O3 -8°; N1-C2-C4-N5 -111°; N5-C6-C7-C8 65°; C6-C7-C8-O9 22°; C7-C8-C10-C11 -90°; hydrogen bond O23-H···N5 1.95 Å, 3.68
- 5: H24-N1-C2-O3 -166°; N1-C2-C4-N5 161°; N5-C6-C7-C8 174°; C6-C7-C8-O9 -2°; C7-C8-C10-C11 173°; hydrogen bond N5-H···O3 2.16 Å, 3.70